**Conformers, calculated (isolated molecules, atoms numbered as in the SMILES, hydrogens last, from a machine-learned potential, ±0.4 kJ/mol)**

CC(=O)OC#CCC(F)(F)F

conformer,shape,energy above the lowest (kJ/mol)
1,C1-C2-O4-C5 179°; C6-C7-C8-F9 179°,0.0
2,C1-C2-O4-C5 180°; C6-C7-C8-F9 -180°,0.7
3,C1-C2-O4-C5 0°; C6-C7-C8-F9 -60°,8.8

S=C=NC[C@@H]1CO1

conformer,shape,energy above the lowest (kJ/mol)
1,C2-N3-C4-C5 46°; N3-C4-C5-C6 22°,0.0
2,C2-N3-C4-C5 -48°; N3-C4-C5-C6 146°,2.4
3,C2-N3-C4-C5 118°; N3-C4-C5-C6 -98°,2.7
4,C2-N3-C4-C5 172°; N3-C4-C5-C6 -96°,3.1
5,C2-N3-C4-C5 -155°; N3-C4-C5-C6 152°,4.0

Cc1ccc([C@@H](CN)CCO)cc1

conformer,shape,energy above the lowest (kJ/mol)
1,C4-C5-C6-C7 127°; C5-C6-C7-N8 -152°; C6-C7-N8-H22 77°; C5-C6-C9-C10 -174°; C6-C9-C10-O11 -53°; hydrogen bond O11-H···N8 2.00 Å,0.0
2,C4-C5-C6-C7 79°; C5-C6-C7-N8 54°; C6-C7-N8-H22 175°; C5-C6-C9-C10 -100°; C6-C9-C10-O11 63°; hydrogen bond O11-H···N8 1.92 Å,1.9
3,C4-C5-C6-C7 120°; C5-C6-C7-N8 -61°; C6-C7-N8-H22 180°; C5-C6-C9-C10 62°; C6-C9-C10-O11 60°,4.6
4,C4-C5-C6-C7 111°; C5-C6-C7-N8 -61°; C6-C7-N8-H22 -179°; C5-C6-C9-C10 59°; C6-C9-C10-O11 180°,5.8

CCO[C@@H]1CC[C@H](O)OC1

conformer,shape,energy above the lowest (kJ/mol)
1,C1-C2-O3-C4 179°; C2-O3-C4-C5 -81°; C6-C7-O8-H22 -66°; O3 on C4 axial; O8 on C7 equatorial,0.0
2,C1-C2-O3-C4 180°; C2-O3-C4-C5 -83°; C6-C7-O8-H22 179°,1.2
3,C1-C2-O3-C4 85°; C2-O3-C4-C5 -158°; C6-C7-O8-H22 -172°; O3 on C4 axial; O8 on C7 equatorial,2.8
4,C1-C2-O3-C4 175°; C2-O3-C4-C5 -173°; C6-C7-O8-H22 178°,3.0
5,C1-C2-O3-C4 -85°; C2-O3-C4-C5 -86°; C6-C7-O8-H22 -65°; O3 on C4 axial; O8 on C7 equatorial,4.7

O/N=C/N1CCCCCC1

conformer,shape,energy above the lowest (kJ/mol)
1,H11-O1-N2-C3 -179°; N2-C3-N4-C5 -3°,0.0
2,H11-O1-N2-C3 178°; N2-C3-N4-C5 -3°,1.8
3,H11-O1-N2-C3 -179°; N2-C3-N4-C5 -164°,2.3
4,H11-O1-N2-C3 177°; N2-C3-N4-C5 157°,2.6

O/N=C\N1CCCCCC1

conformer,shape,energy above the lowest (kJ/mol)
1,H11-O1-N2-C3 -179°; N2-C3-N4-C5 -23°,0.0
2,H11-O1-N2-C3 -176°; N2-C3-N4-C5 -15°,5.8
3,H11-O1-N2-C3 -177°; N2-C3-N4-C5 1°,9.9
4,H11-O1-N2-C3 178°; N2-C3-N4-C5 -4°,12.3
5,H11-O1-N2-C3 -177°; N2-C3-N4-C5 178°,17.0